## Calculated electron affinities of radicals (gas phase, 298.15 K, ±2 kJ/mol)

radical	anion	electron affinity (kJ/mol)
[CH2]C(=O)n1nnnc1NN	[CH2-]C(=O)n1nnnc1NN	285.5
CC(=O)n1nnnc1[N]N	CC(=O)n1nnnc1[N-]N	229.7
CC(=O)n1nnnc1N[NH]	CC(=O)n1nnnc1N[NH-]	154.5
C[Si](C)(C)C([NH])(C#N)CC(F)(F)F	C[Si](C)(C)C([NH-])(C#N)CC(F)(F)F	182.7